Vibrations, computed (gas phase, harmonic)

**CC[C@@H]1CC[C@@H](OC)[C@@H](CN)[C@@H]1OC, C11H23NO2**

Frequencies (harmonic, cm-1): 45, 64, 73, 90, 110, 122, 146, 166, 186, 196, 220, 244, 261, 270, 301, 319, 343, 355, 372, 398, 445, 477, 532, 595, 619, 687, 766, 794, 853, 881, 908, 939, 950, 968, 993, 998, 1043, 1050, 1059, 1082, 1099, 1111, 1132, 1141, 1147, 1163, 1171, 1186, 1188, 1208, 1217, 1231, 1246, 1262, 1283, 1288, 1306, 1335, 1346, 1354, 1358, 1376, 1385, 1396, 1405, 1412, 1418, 1430, 1440, 1481, 1482, 1493, 1498, 1501, 1502, 1502, 1509, 1516, 1517, 1520, 1522, 1650, 2965, 2994, 2997, 2999, 3004, 3010, 3024, 3035, 3038, 3042, 3044, 3052, 3059, 3070, 3078, 3088, 3095, 3109, 3118, 3131, 3134, 3500, 3586
Zero-point energy: 212.7 kcal/mol
Entropy at 298.15 K (vibrations below 60 cm^-1 counted as 60): 528.9 J/(mol K)
Rotational constants (GHz): 0.955, 0.451, 0.416

**CC[C@@H]1CC[C@@H](OC)[C@@H](CN)[C@H]1OC, C11H23NO2**

Frequencies (harmonic, cm-1): 55, 60, 73, 86, 111, 135, 161, 172, 180, 203, 226, 244, 262, 273, 311, 322, 339, 357, 373, 390, 446, 460, 520, 558, 628, 657, 774, 815, 858, 883, 895, 911, 948, 986, 996, 1001, 1044, 1050, 1060, 1085, 1100, 1118, 1129, 1141, 1156, 1175, 1183, 1186, 1192, 1203, 1221, 1233, 1236, 1263, 1284, 1302, 1309, 1322, 1344, 1353, 1368, 1378, 1381, 1394, 1400, 1408, 1416, 1421, 1446, 1480, 1481, 1493, 1499, 1500, 1502, 1504, 1509, 1518, 1519, 1520, 1524, 1648, 2933, 2949, 2996, 2998, 3005, 3005, 3013, 3029, 3036, 3045, 3052, 3060, 3081, 3087, 3092, 3096, 3101, 3108, 3120, 3132, 3137, 3506, 3594
Zero-point energy: 212.8 kcal/mol
Entropy at 298.15 K (vibrations below 60 cm^-1 counted as 60): 528.5 J/(mol K)
Rotational constants (GHz): 0.790, 0.526, 0.376

**CC[C@@H]1CC[C@@H](OC)[C@H](CN)[C@@H]1OC, C11H23NO2**

Frequencies (harmonic, cm-1): 53, 61, 80, 85, 105, 114, 146, 155, 176, 187, 216, 244, 261, 276, 302, 307, 314, 338, 363, 384, 427, 489, 512, 554, 637, 705, 777, 820, 870, 877, 888, 914, 949, 979, 1010, 1018, 1032, 1051, 1067, 1071, 1099, 1128, 1131, 1139, 1152, 1166, 1177, 1184, 1186, 1210, 1215, 1232, 1236, 1253, 1283, 1291, 1309, 1322, 1337, 1350, 1354, 1362, 1381, 1399, 1403, 1415, 1418, 1423, 1440, 1481, 1481, 1492, 1497, 1500, 1502, 1504, 1509, 1514, 1516, 1520, 1521, 1653, 2983, 2986, 2992, 2999, 3001, 3006, 3019, 3030, 3034, 3036, 3037, 3048, 3063, 3064, 3066, 3085, 3091, 3109, 3120, 3129, 3132, 3500, 3588
Zero-point energy: 212.5 kcal/mol
Entropy at 298.15 K (vibrations below 60 cm^-1 counted as 60): 533.5 J/(mol K)
Rotational constants (GHz): 0.940, 0.468, 0.368